## Electron affinities of radicals (computed, isolated molecules, 298.15 K, machine-learned potential, ±0.5 kcal/mol)

{"radical": "CC(=O)CC([NH])CC(C)=O", "anion": "CC(=O)CC([NH-])CC(C)=O", "electron_affinity_kcal_per_mol": 35.8}
{"radical": "CC(=O)CC([NH])CC(F)(F)F", "anion": "CC(=O)CC([NH-])CC(F)(F)F", "electron_affinity_kcal_per_mol": 37.0}
{"radical": "CC(=O)CC([NH])CNC(C)=O", "anion": "CC(=O)CC([NH-])CNC(C)=O", "electron_affinity_kcal_per_mol": 38.5}
{"radical": "CC(=O)CC([NH])CCl", "anion": "CC(=O)CC([NH-])CCl", "electron_affinity_kcal_per_mol": 39.1}
{"radical": "[CH2]C(=O)NCC(N)CC(C)=O", "anion": "[CH2-]C(=O)NCC(N)CC(C)=O", "electron_affinity_kcal_per_mol": 43.6}
{"radical": "CC(=O)[CH]C(N)CC(C)=O", "anion": "CC(=O)[CH-]C(N)CC(C)=O", "electron_affinity_kcal_per_mol": 48.7}
{"radical": "CC(=O)[CH]C(N)CCl", "anion": "CC(=O)[CH-]C(N)CCl", "electron_affinity_kcal_per_mol": 51.9}
{"radical": "[CH2]C(=O)CC(N)CC(C)=O", "anion": "[CH2-]C(=O)CC(N)CC(C)=O", "electron_affinity_kcal_per_mol": 52.3}
{"radical": "[CH2]C(=O)CC(N)CC(F)(F)F", "anion": "[CH2-]C(=O)CC(N)CC(F)(F)F", "electron_affinity_kcal_per_mol": 52.7}
{"radical": "[CH2]C(=O)CC(N)CCl", "anion": "[CH2-]C(=O)CC(N)CCl", "electron_affinity_kcal_per_mol": 53.2}
{"radical": "CC(=O)[CH]C(N)CC(F)(F)F", "anion": "CC(=O)[CH-]C(N)CC(F)(F)F", "electron_affinity_kcal_per_mol": 53.6}
{"radical": "CC(=O)[CH]C(N)CNC(C)=O", "anion": "CC(=O)[CH-]C(N)CNC(C)=O", "electron_affinity_kcal_per_mol": 59.8}
{"radical": "[CH2]C(=O)CC(N)CNC(C)=O", "anion": "[CH2-]C(=O)CC(N)CNC(C)=O", "electron_affinity_kcal_per_mol": 59.8}
{"radical": "CC(=O)CC(N)C[N]C(C)=O", "anion": "CC(=O)CC(N)C[N-]C(C)=O", "electron_affinity_kcal_per_mol": 69.1}